Effects of one substituent, computed (isolated molecules, 298.15 K, ±0.02 eV):

Bond dissociation enthalpy

substituent	molecule	product	bond dissociation enthalpy (eV)
acetyl	CC(=O)Nc1cncc(C(C)=O)c1	CC(=O)Nc1[c]c(C(C)=O)cnc1 + [H]	4.846
ethyl	CCc1cncc(NC(C)=O)c1	CCc1[c]c(NC(C)=O)cnc1 + [H]	4.884
cyclopropyl	CC(=O)Nc1cncc(C2CC2)c1	CC(=O)Nc1[c]c(C2CC2)cnc1 + [H]	4.908
methoxycarbonyl	COC(=O)c1cncc(NC(C)=O)c1	COC(=O)c1[c]c(NC(C)=O)cnc1 + [H]	4.945
ethynyl	C#Cc1cncc(NC(C)=O)c1	C#Cc1[c]c(NC(C)=O)cnc1 + [H]	4.952

substituent	molecule	product	bond dissociation enthalpy (eV)
2-thienyl	CP(C)C(CO)Cc1cccs1	CP(C)C([CH]c1cccs1)CO + [H]	3.545
4-methylphenyl	Cc1ccc(CC(CO)P(C)C)cc1	Cc1ccc([CH]C(CO)P(C)C)cc1 + [H]	3.744
trimethylsilyl	CP(C)C(CO)C[Si](C)(C)C	CP(C)C([CH][Si](C)(C)C)CO + [H]	4.092
silyl	CP(C)C(CO)C[SiH3]	CP(C)C([CH][SiH3])CO + [H]	4.102
H	CC(CO)P(C)C	[CH2]C(CO)P(C)C + [H]	4.308

Proton affinity

substituent	molecule	product	proton affinity (eV)
methylsulfonyl	CS(=O)(=O)c1cccc(C(=O)OCC(=O)O)c1	CS(=O)(=O)c1cccc(C(=O)[OH+]CC(=O)O)c1	7.867
fluoro	O=C(O)COC(=O)c1cccc(F)c1	O=C(O)C[OH+]C(=O)c1cccc(F)c1	7.947
chloro	O=C(O)COC(=O)c1cccc(Cl)c1	O=C(O)C[OH+]C(=O)c1cccc(Cl)c1	7.955
carboxy	O=C(O)COC(=O)c1cccc(C(=O)O)c1	O=C(O)C[OH+]C(=O)c1cccc(C(=O)O)c1	8.010
hydroxy	O=C(O)COC(=O)c1cccc(O)c1	O=C(O)C[OH+]C(=O)c1cccc(O)c1	8.111